# Proton affinities, calculated (gas phase, 298.15 K, ±2 kJ/mol)

## C=CC=CC=CCOC

ion formed,atom,proton affinity (kJ/mol)
C=CC=CC=CC[OH+]C,O,836.3

## C=CC=CC=CNC(C)=O

ion formed,atom,proton affinity (kJ/mol)
C=CC=CC=CNC(C)=[OH+],O,894.8

## C=CC=CC=CO

ion formed,atom,proton affinity (kJ/mol)
C=CC=CC=C[OH2+],O,743.7

## C=CC=CC=COC

ion formed,atom,proton affinity (kJ/mol)
C=CC=CC=C[OH+]C,O,788.6

## C=CC=CC=COC(C)=O

ion formed,atom,proton affinity (kJ/mol)
C=CC=CC=COC(C)=[OH+],O,825.4
C=CC=CC=C[OH+]C(C)=O,O,751.5

## C=CC=CC=COc1ccccc1

ion formed,atom,proton affinity (kJ/mol)
C=CC=CC=C[OH+]c1ccccc1,O,790.2